**Computed geometry (gas phase, Å, at the energy minimum)**

23
C6H5F2N7OS2
N -1.7320 0.1908 -1.9698
N 2.2103 -2.2749 -0.4101
C -1.0154 0.4917 -0.8513
O 1.0001 -0.3935 2.3291
N -1.0094 -0.2790 -2.9348
H -3.5842 0.8769 -0.4677
S 0.5974 -0.3758 -2.5125
H -1.0309 1.4969 0.8824
S 1.4074 -4.3612 0.4747
H 1.5657 1.7632 1.6784
N 1.1383 1.7480 0.7617
N 0.9162 -3.0757 1.3097
F -3.4775 1.6201 1.3925
C 1.3698 0.4669 0.1161
C -2.9512 1.4967 0.1569
N -1.6532 0.9653 0.2812
H 1.5127 2.5023 0.2043
F -2.9406 2.7565 -0.3708
C 0.3384 0.2406 -0.9567
N 2.2949 -3.5437 -0.6564
H 2.3672 0.3506 -0.3215
C 1.4381 -2.0334 0.6915
C 1.2379 -0.6296 1.1731

Structure: N[C@@H](C(=O)c1nnsn1)c1snnc1NC(F)F

21
C10H8N2O
H -0.4290 2.5950 -0.9779
H -0.3225 0.9011 3.3013
C 0.1303 2.0629 1.5537
H 0.5196 2.4371 3.6030
H -0.6741 1.0226 -2.8907
O -0.0199 3.2433 1.3160
N -0.2394 -2.9950 -2.5091
C -0.3910 -1.7093 -2.6983
C -0.4421 0.6612 -1.8981
C 0.1775 -2.6064 -0.2722
C -0.3081 1.5296 -0.8471
H 0.4109 -3.0410 0.6928
C 0.0270 -1.2004 -0.3993
C 0.4523 1.5788 2.9431
C -0.2744 -0.7247 -1.6820
N 0.0538 -3.4589 -1.2563
C -0.0036 1.0546 0.4532
C 0.1619 -0.2950 0.6739
H 1.3971 1.0355 2.9506
H 0.3946 -0.6782 1.6582
H -0.6210 -1.4129 -3.7147

Structure: CC(=O)c1ccc2cnncc2c1

30
C12H13F3N2
H -0.7939 -0.6524 0.9151
C 0.5934 0.3235 -0.3601
H 2.1295 -1.6481 0.6295
H 0.0761 4.3323 -2.5767
C 0.2129 -0.6224 0.5176
H 0.4757 -5.2292 2.0784
N 0.6701 -2.4828 1.8828
H 3.2232 -4.5364 2.2501
C 0.7707 -4.5628 2.8971
N 1.5046 -3.4071 2.4187
C -1.7854 3.5004 -1.9095
F -2.8929 4.3804 -3.7895
C 0.3495 2.4598 -1.5648
C -2.6071 4.6059 -2.4970
C -0.4049 3.5093 -2.0683
C -1.6461 1.3941 -0.7564
H 1.3909 -5.1168 3.5983
C -2.4063 2.4380 -1.2583
H 1.4248 2.4696 -1.6836
C 1.1094 -1.6431 1.0059
H 2.5688 -3.9920 0.6874
H 3.4165 -2.8556 1.7590
H -3.4805 2.4298 -1.1466
C 2.7426 -3.7100 1.7343
H -0.1228 -4.2115 3.4027
F -3.7759 4.7549 -1.8645
H 1.6248 0.3290 -0.6985
F -1.9722 5.7830 -2.4456
H -2.1433 0.5696 -0.2658
C -0.2522 1.3909 -0.8918

Structure: CN(C)/N=C/C=C/c1ccc(C(F)(F)F)cc1